Vibrations (calculated, gas phase, harmonic)

Cc1nocc1S(=O)(=O)N[C@H]1CCC[C@@H]1O[C@](C)(F)Cl, C11H16ClFN2O4S

Frequencies (harmonic, cm-1): 25, 33, 38, 44, 64, 74, 98, 112, 141, 154, 166, 173, 210, 241, 258, 270, 283, 308, 321, 335, 355, 374, 397, 422, 456, 458, 483, 528, 551, 558, 610, 621, 634, 652, 675, 679, 694, 785, 843, 877, 884, 890, 923, 926, 933, 959, 978, 994, 1037, 1038, 1072, 1079, 1118, 1125, 1132, 1139, 1164, 1168, 1177, 1205, 1212, 1231, 1258, 1282, 1285, 1295, 1303, 1324, 1340, 1348, 1387, 1399, 1412, 1424, 1432, 1440, 1480, 1488, 1490, 1491, 1497, 1498, 1503, 1520, 1525, 1617, 3049, 3056, 3061, 3068, 3073, 3077, 3084, 3114, 3127, 3132, 3136, 3160, 3166, 3175, 3279, 3580
Zero-point energy: 734 kJ/mol
Entropy at 298.15 K (vibrations below 60 cm^-1 counted as 60): 612.3 J/(mol K)
Rotational constants (GHz): 0.367, 0.275, 0.201

Cc1nsc(C(=O)O[C@H](S)C(=O)NCO)n1, C7H9N3O4S2

Frequencies (harmonic, cm-1): 25, 33, 41, 58, 65, 86, 97, 120, 152, 167, 180, 239, 257, 268, 279, 314, 333, 372, 468, 490, 525, 546, 551, 567, 598, 619, 678, 748, 766, 773, 782, 839, 851, 900, 972, 995, 1016, 1031, 1063, 1069, 1096, 1102, 1122, 1261, 1274, 1299, 1314, 1328, 1353, 1406, 1413, 1446, 1472, 1489, 1490, 1508, 1546, 1552, 1751, 1790, 2696, 3060, 3072, 3131, 3134, 3153, 3170, 3625, 3798
Zero-point energy: 459 kJ/mol
Entropy at 298.15 K (vibrations below 60 cm^-1 counted as 60): 559.9 J/(mol K)
Rotational constants (GHz): 0.652, 0.230, 0.185

Cc1nsc(CCO)n1, C5H8N2OS

Frequencies (harmonic, cm-1): 32, 108, 138, 152, 228, 258, 319, 368, 460, 551, 587, 598, 629, 682, 742, 838, 877, 947, 1019, 1030, 1067, 1072, 1098, 1144, 1222, 1268, 1335, 1378, 1399, 1413, 1459, 1472, 1478, 1489, 1493, 1517, 1556, 3010, 3047, 3058, 3096, 3105, 3127, 3168, 3733
Zero-point energy: 352 kJ/mol
Entropy at 298.15 K (vibrations below 60 cm^-1 counted as 60): 393.2 J/(mol K)
Rotational constants (GHz): 2.244, 1.061, 0.742

Cc1nscc1[C@H](O)CO, C6H9NO2S

Frequencies (harmonic, cm-1): 48, 95, 110, 117, 198, 231, 265, 301, 306, 356, 425, 427, 521, 525, 598, 661, 702, 821, 838, 843, 880, 902, 1017, 1048, 1060, 1077, 1102, 1154, 1188, 1200, 1293, 1334, 1367, 1396, 1408, 1418, 1440, 1468, 1490, 1492, 1502, 1579, 3014, 3029, 3043, 3106, 3113, 3155, 3244, 3822, 3844
Zero-point energy: 392 kJ/mol
Entropy at 298.15 K (vibrations below 60 cm^-1 counted as 60): 422.5 J/(mol K)
Rotational constants (GHz): 2.069, 0.728, 0.601

Cc1nscc1S(N)(=O)=O, C4H6N2O2S2

Frequencies (harmonic, cm-1): 53, 121, 131, 160, 199, 241, 284, 310, 365, 398, 456, 491, 536, 582, 592, 655, 684, 750, 830, 838, 873, 893, 1026, 1065, 1068, 1098, 1188, 1200, 1385, 1403, 1413, 1440, 1487, 1493, 1556, 1592, 3054, 3124, 3163, 3254, 3530, 3643
Zero-point energy: 291 kJ/mol
Entropy at 298.15 K (vibrations below 60 cm^-1 counted as 60): 412.7 J/(mol K)
Rotational constants (GHz): 1.880, 0.795, 0.631